## Computed enthalpies of homolysis (isolated molecules, 298.15 K, some bonds left out, ±0.4 kcal/mol)

### COC(O)(O)CC=O

bond: radicals formed | enthalpy of homolysis (kcal/mol)
C-C: CO[C](O)O + [CH2]C=O | 84.8
C-C: [CH2]C(O)(O)OC + [CH]=O (formyl radical) | 87.4
C-O: [CH3] (methyl radical) + [O]C(O)(O)CC=O | 88.8
C-H: COC(O)(O)C[C]=O + [H] (hydrogen atom) | 90.6
C-O: C[O] (methoxy radical) + O=CC[C](O)O | 92.3
C-H: COC(O)(O)[CH]C=O + [H] (hydrogen atom) | 94.9
C-H: [CH2]OC(O)(O)CC=O + [H] (hydrogen atom) | 99.7
C-O: CO[C](O)CC=O + [OH] (hydroxyl radical) | 102.2
O-H: COC([O])(O)CC=O + [H] (hydrogen atom) | 111.7

### COCC(O)(O)CCO

C-O: [CH3] (methyl radical) + [O]CC(O)(O)CCO | 84.2
C-C: [CH2]OC + OCC[C](O)O | 84.2
C-O: C[O] (methoxy radical) + [CH2]C(O)(O)CCO | 86.9
C-C: [CH2]C(O)(O)COC + [CH2]O | 89.9
C-C: COC[C](O)O + [CH2]CO | 90.4
C-H: COCC(O)(O)C[CH]O + [H] (hydrogen atom) | 92.8
C-O: [CH2]CC(O)(O)COC + [OH] (hydroxyl radical) | 95.6
C-H: [CH2]OCC(O)(O)CCO + [H] (hydrogen atom) | 97.0
C-H: CO[CH]C(O)(O)CCO + [H] (hydrogen atom) | 98.0
C-O: COC[C](O)CCO + [OH] (hydroxyl radical) | 99.6
C-H: COCC(O)(O)[CH]CO + [H] (hydrogen atom) | 101.9
O-H: COCC(O)(O)CC[O] + [H] (hydrogen atom) | 106.1
O-H: COCC([O])(O)CCO + [H] (hydrogen atom) | 108.6

### COCC(O)(O)SC

C-S: COC[C](O)O + C[S] | 70.4
C-S: COCC(O)(O)[S] + [CH3] (methyl radical) | 75.6
C-O: [CH3] (methyl radical) + CSC(O)(O)C[O] | 84.0
C-C: [CH2]OC + CS[C](O)O | 84.0
C-O: C[O] (methoxy radical) + [CH2]C(O)(O)SC | 86.6
C-H: [CH2]SC(O)(O)COC + [H] (hydrogen atom) | 94.5
C-O: COC[C](O)SC + [OH] (hydroxyl radical) | 95.3
C-H: [CH2]OCC(O)(O)SC + [H] (hydrogen atom) | 97.2
C-H: CO[CH]C(O)(O)SC + [H] (hydrogen atom) | 97.4

### COCCC(O)O

C-O: [CH3] (methyl radical) + [O]CCC(O)O | 84.6
C-O: C[O] (methoxy radical) + [CH2]CC(O)O | 87.9
C-C: [CH2]OC + [CH2]C(O)O | 90.4
C-C: [CH2]COC + O[CH]O | 94.4
C-H: COCC[C](O)O + [H] (hydrogen atom) | 94.6
C-H: CO[CH]CC(O)O + [H] (hydrogen atom) | 96.0
C-H: [CH2]OCCC(O)O + [H] (hydrogen atom) | 97.1
C-O: COCC[CH]O + [OH] (hydroxyl radical) | 99.2
C-H: COC[CH]C(O)O + [H] (hydrogen atom) | 102.5
O-H: COCCC([O])O + [H] (hydrogen atom) | 107.6

### CP(C)C(C)(O)O

C-P: C[P]C + C[C](O)O | 66.7
C-P: [CH3] (methyl radical) + C[P]C(C)(O)O | 75.3
C-C: CP(C)[C](O)O + [CH3] (methyl radical) | 84.4
C-O: C[C](O)P(C)C + [OH] (hydroxyl radical) | 93.7
C-H: [CH2]P(C)C(C)(O)O + [H] (hydrogen atom) | 97.3
C-H: [CH2]C(O)(O)P(C)C + [H] (hydrogen atom) | 100.8

### CP(C)C(O)(O)CO

C-P: C[P]C + OC[C](O)O | 68.7
C-P: [CH3] (methyl radical) + C[P]C(O)(O)CO | 75.1
C-C: CP(C)[C](O)O + [CH2]O | 83.3
C-H: CP(C)C(O)(O)[CH]O + [H] (hydrogen atom) | 93.7
C-O: CP(C)[C](O)CO + [OH] (hydroxyl radical) | 95.4
C-O: [CH2]C(O)(O)P(C)C + [OH] (hydroxyl radical) | 95.5
C-H: [CH2]P(C)C(O)(O)CO + [H] (hydrogen atom) | 96.8
O-H: CP(C)C(O)(O)C[O] + [H] (hydrogen atom) | 107.5

### CP(C)CC(O)O

C-P: C[P]C + [CH2]C(O)O | 75.5
C-P: [CH3] (methyl radical) + C[P]CC(O)O | 76.0
C-C: [CH2]P(C)C + O[CH]O | 87.4
C-H: CP(C)C[C](O)O + [H] (hydrogen atom) | 95.4
C-H: [CH2]P(C)CC(O)O + [H] (hydrogen atom) | 97.2
C-H: CP(C)[CH]C(O)O + [H] (hydrogen atom) | 97.6
C-O: CP(C)C[CH]O + [OH] (hydroxyl radical) | 99.6
O-H: CP(C)CC([O])O + [H] (hydrogen atom) | 107.4

### CSC(C)(O)O

C-S: C[S] + C[C](O)O | 69.7
C-S: [CH3] (methyl radical) + CC(O)(O)[S] | 74.9
C-C: CS[C](O)O + [CH3] (methyl radical) | 86.5
C-H: [CH2]SC(C)(O)O + [H] (hydrogen atom) | 94.1
C-O: CS[C](C)O + [OH] (hydroxyl radical) | 94.9
C-H: [CH2]C(O)(O)SC + [H] (hydrogen atom) | 101.6